**Bond lengths and angles (computed, isolated molecules, atoms numbered as in the SMILES, hydrogens last)**

CN[C@H]1C[C@@H](CO)NCN1C#Cc1cn[nH]n1

| bond | length (Å) |
| --- | --- |
| C1-N2 | 1.457 |
| N2-C3 | 1.426 |
| C3-C4 | 1.522 |
| C4-C5 | 1.527 |
| C5-C6 | 1.515 |
| C6-O7 | 1.411 |
| C5-N8 | 1.467 |
| N8-C9 | 1.445 |
| C9-N10 | 1.473 |
| N10-C11 | 1.348 |
| C11#C12 | 1.211 |
| C12-C13 | 1.418 |
| C13:C14 | 1.407 |
| C14:N15 | 1.329 |
| N15:N16 | 1.323 |
| N16:N17 | 1.319 |
| N10-C3 | 1.500 |
| N17:C13 | 1.342 |

| angle | value (degrees) |
| --- | --- |
| C1-N2-C3 | 114.3 |
| N2-C3-C4 | 111.3 |
| N2-C3-N10 | 113.5 |
| C4-C3-N10 | 109.5 |
| C3-C4-C5 | 110.6 |
| C4-C5-C6 | 112.7 |
| C4-C5-N8 | 112.8 |
| C6-C5-N8 | 108.0 |
| C5-C6-O7 | 111.4 |
| C5-N8-C9 | 111.0 |
| N8-C9-N10 | 113.7 |
| C9-N10-C11 | 113.5 |
| C9-N10-C3 | 111.2 |
| C11-N10-C3 | 113.9 |

CN[C@H]1C[C@@H](Cc2cc3cnccc3cn2)Cc2[nH]ccc21

| bond | length (Å) |
| --- | --- |
| C1-N2 | 1.454 |
| N2-C3 | 1.461 |
| C3-C4 | 1.531 |
| C4-C5 | 1.528 |
| C5-C6 | 1.530 |
| C6-C7 | 1.499 |
| C7:C8 | 1.373 |
| C8:C9 | 1.411 |
| C9:C10 | 1.419 |
| C10:N11 | 1.312 |
| N11:C12 | 1.362 |
| C12:C13 | 1.370 |
| C13:C14 | 1.412 |
| C14:C15 | 1.419 |
| C15:N16 | 1.310 |
| C5-C17 | 1.532 |
| C17-C18 | 1.488 |
| C18:N19 | 1.370 |
| N19:C20 | 1.372 |
| C20:C21 | 1.372 |
| C21:C22 | 1.427 |
| C22-C3 | 1.496 |
| N16:C7 | 1.368 |
| C22:C18 | 1.372 |
| C14:C9 | 1.406 |

| angle | value (degrees) |
| --- | --- |
| C1-N2-C3 | 113.1 |
| N2-C3-C4 | 110.3 |
| N2-C3-C22 | 110.6 |
| C4-C3-C22 | 109.2 |
| C3-C4-C5 | 112.9 |
| C4-C5-C6 | 110.4 |
| C4-C5-C17 | 110.3 |
| C6-C5-C17 | 111.3 |
| C5-C6-C7 | 112.7 |
| C6-C7-C8 | 122.5 |
| C6-C7-N16 | 115.3 |
| C8-C7-N16 | 122.2 |
| C7-C8-C9 | 119.6 |
| C8-C9-C10 | 124.0 |

CN[C@H]1C[C@](Cl)(NO)S[C@]1(C#N)[C@H](O)c1cccnc1NN

| bond | length (Å) |
| --- | --- |
| C1-N2 | 1.466 |
| N2-C3 | 1.459 |
| C3-C4 | 1.525 |
| C4-C5 | 1.519 |
| C5-Cl6 | 1.807 |
| C5-N7 | 1.441 |
| N7-O8 | 1.423 |
| C5-S9 | 1.828 |
| S9-C10 | 1.832 |
| C10-C11 | 1.467 |
| C11#N12 | 1.157 |
| C10-C13 | 1.541 |
| C13-O14 | 1.418 |
| C13-C15 | 1.504 |
| C15:C16 | 1.380 |
| C16:C17 | 1.397 |
| C17:C18 | 1.379 |
| C18:N19 | 1.341 |
| N19:C20 | 1.327 |
| C20-N21 | 1.386 |
| N21-N22 | 1.414 |
| C10-C3 | 1.554 |
| C20:C15 | 1.418 |

| angle | value (degrees) |
| --- | --- |
| C1-N2-C3 | 117.5 |
| N2-C3-C4 | 118.0 |
| N2-C3-C10 | 113.7 |
| C4-C3-C10 | 105.4 |
| C3-C4-C5 | 105.3 |
| C4-C5-Cl6 | 110.8 |
| C4-C5-N7 | 108.5 |
| C4-C5-S9 | 107.4 |
| Cl6-C5-N7 | 111.3 |
| Cl6-C5-S9 | 109.7 |
| N7-C5-S9 | 109.1 |
| C5-N7-O8 | 109.6 |
| C5-S9-C10 | 94.2 |
| S9-C10-C11 | 110.1 |

CN[C@H]1C[C@](Cl)(NO)S[C@]1(C#N)[C@@H](O)c1cccnc1NN

| bond | length (Å) |
| --- | --- |
| C1-N2 | 1.459 |
| N2-C3 | 1.451 |
| C3-C4 | 1.524 |
| C4-C5 | 1.510 |
| C5-Cl6 | 1.794 |
| C5-N7 | 1.446 |
| N7-O8 | 1.428 |
| C5-S9 | 1.813 |
| S9-C10 | 1.842 |
| C10-C11 | 1.465 |
| C11#N12 | 1.158 |
| C10-C13 | 1.578 |
| C13-O14 | 1.404 |
| C13-C15 | 1.512 |
| C15:C16 | 1.381 |
| C16:C17 | 1.397 |
| C17:C18 | 1.381 |
| C18:N19 | 1.341 |
| N19:C20 | 1.328 |
| C20-N21 | 1.388 |
| N21-N22 | 1.425 |
| C10-C3 | 1.571 |
| C20:C15 | 1.417 |

| angle | value (degrees) |
| --- | --- |
| C1-N2-C3 | 111.9 |
| N2-C3-C4 | 111.7 |
| N2-C3-C10 | 111.2 |
| C4-C3-C10 | 108.7 |
| C3-C4-C5 | 105.3 |
| C4-C5-Cl6 | 111.7 |
| C4-C5-N7 | 111.8 |
| C4-C5-S9 | 104.7 |
| Cl6-C5-N7 | 112.3 |
| Cl6-C5-S9 | 108.7 |
| N7-C5-S9 | 107.2 |
| C5-N7-O8 | 110.2 |
| C5-S9-C10 | 90.7 |
| S9-C10-C11 | 108.2 |